# Tautomers, computed (gas phase, 298.15 K, from a machine-learned potential, ±2 kJ/mol)

tautomer A,tautomer B,ΔH (A to B) (kJ/mol),ΔG (A to B) (kJ/mol),B at equilibrium (%)
CSc1ccc2c(c1)OC(=NC(C)=O)C2,CSc1ccc2cc(NC(C)=O)oc2c1,-27.5,-30.3,>99
C=C(O)Nc1cc2ccc(SC)cc2o1,CSc1ccc2cc(NC(C)=O)oc2c1,-98.8,-100.7,>99
CSc1ccc2cc(N=C(C)O)oc2c1,CSc1ccc2cc(NC(C)=O)oc2c1,-31.5,-34.2,>99
C=C(O)N=C1Cc2ccc(SC)cc2O1,CSc1ccc2cc(NC(C)=O)oc2c1,-101.1,-105.3,>99
C=C(O)Oc1cc2ccc(SC)cc2o1,CSc1ccc2cc(OC(C)=O)oc2c1,-111.7,-113.2,>99
CSc1ccc2c(c1)OC(=S)C2,CSc1ccc2cc(S)oc2c1,-1.1,-2.8,75
Cc1cc2c(o1)CC(=O)C=C2,Cc1cc2ccc(O)cc2o1,-58.3,-55.2,>99
Cc1ccc2c(c1)OC(=O)C2,Cc1ccc2cc(O)oc2c1,59.5,59.1,<1
N#Cc1cc2c(o1)CC(=S)C=C2,N#Cc1cc2ccc(S)cc2o1,-88.4,-88.8,>99
N#Cc1ccc2c(c1)OC(=N)C2,N#Cc1ccc2cc(N)oc2c1,-10.9,-10.7,99
N=C(O)c1cc2ccc(C(=O)O)cc2o1,NC(=O)c1cc2ccc(C(=O)O)cc2o1,-49.2,-51.4,>99
N=C(O)c1cc2ccc(C=O)cc2o1,NC(=O)c1cc2ccc(C=O)cc2o1,-49.7,-51.9,>99
NC(O)=c1cc2c(o1)=CC(=S)C=C2,NC(=O)c1cc2ccc(S)cc2o1,-147.2,-152.4,>99
NC(=O)C1C=C2C=CC(=S)C=C2O1,NC(=O)c1cc2ccc(S)cc2o1,-91.5,-96.7,>99
N=C(O)c1cc2c(o1)CC(=S)C=C2,NC(=O)c1cc2ccc(S)cc2o1,-137.6,-142.5,>99
NC(=O)c1cc2c(o1)CC(=S)C=C2,NC(=O)c1cc2ccc(S)cc2o1,-88.3,-90.3,>99
N=C(O)c1ccc2cc(Br)oc2c1,NC(=O)c1ccc2cc(Br)oc2c1,-47.4,-48.4,>99